## Reaction enthalpies from bond strengths (computed, isolated molecules, 298.15 K, bond dissociation enthalpies in kcal/mol, ±0.5 kcal/mol)

NC(S)C(=O)OC[N+](=O)[O-] + F -> NC(S)C(=O)OCF + O=[NH+][O-]; broken C-N in NC(S)C(=O)OC[N+](=O)[O-] 58.9, F-H in F 136.3; formed C-F in NC(S)C(=O)OCF 115.6, N-H in O=[NH+][O-] 70.4; ΔH 195.2 - 186.0 = 9.2 kcal/mol

NCCOC(=O)C(N)Br + C -> CC(N)C(=O)OCCN + Br; broken C-Br in NCCOC(=O)C(N)Br 54.1, C-H in C 104.7; formed C-C in CC(N)C(=O)OCCN 71.1, Br-H in Br 87.2; ΔH 158.8 - 158.3 = 0.5 kcal/mol

NCCOC(=O)C(N)C(F)(F)F + OO -> NCO + NC(C(=O)OCO)C(F)(F)F; broken C-C in NCCOC(=O)C(N)C(F)(F)F 84.0, O-O in OO 50.1; formed C-O in NCO 92.4, C-O in NC(C(=O)OCO)C(F)(F)F 100.8; ΔH 134.1 - 193.2 = -59.1 kcal/mol